**Conformers, calculated (gas phase, atoms numbered as in the SMILES, hydrogens last, from a machine-learned potential, ±0.4 kJ/mol)**

CO/C(C[S@](C)=O)=N\CN

conformer: shape | energy above the lowest (kJ/mol)
1: C1-O2-C3-C4 -2°; O2-C3-C4-S5 89°; C3-C4-S5-C6 63°; C3-N8-C9-N10 -178°; N8-C9-N10-H21 -56° | 0.0
2: C1-O2-C3-C4 -4°; O2-C3-C4-S5 -81°; C3-C4-S5-C6 -77°; C3-N8-C9-N10 -179°; N8-C9-N10-H21 57° | 4.3
3: C1-O2-C3-C4 -2°; O2-C3-C4-S5 -90°; C3-C4-S5-C6 -176°; C3-N8-C9-N10 177°; N8-C9-N10-H21 56° | 5.4
4: C1-O2-C3-C4 -8°; O2-C3-C4-S5 -86°; C3-C4-S5-C6 -174°; C3-N8-C9-N10 -176°; N8-C9-N10-H21 59° | 5.5
5: C1-O2-C3-C4 2°; O2-C3-C4-S5 -168°; C3-C4-S5-C6 -76°; C3-N8-C9-N10 -180°; N8-C9-N10-H21 -57° | 7.4

CO/C(C[S@](C)=O)=N\CN(C)C

1: C1-O2-C3-C4 3°; O2-C3-C4-S5 86°; C3-C4-S5-C6 54°; C3-N8-C9-N10 -177°; N8-C9-N10-C11 62° | 0.0
2: C1-O2-C3-C4 -6°; O2-C3-C4-S5 -81°; C3-C4-S5-C6 -76°; C3-N8-C9-N10 179°; N8-C9-N10-C11 -63° | 4.7
3: C1-O2-C3-C4 7°; O2-C3-C4-S5 84°; C3-C4-S5-C6 50°; C3-N8-C9-N10 175°; N8-C9-N10-C11 64° | 5.2
4: C1-O2-C3-C4 -5°; O2-C3-C4-S5 -81°; C3-C4-S5-C6 -77°; C3-N8-C9-N10 -176°; N8-C9-N10-C11 -63° | 10.4

CO/C(C[S@](C)=O)=N\Cc1ccc(C)cc1

1: C1-O2-C3-C4 16°; O2-C3-C4-S5 78°; C3-C4-S5-C6 43°; C3-N8-C9-C10 -89°; N8-C9-C10-C11 -80° | 0.0
2: C1-O2-C3-C4 10°; O2-C3-C4-S5 82°; C3-C4-S5-C6 49°; C3-N8-C9-C10 81°; N8-C9-C10-C11 66° | 6.2
3: C1-O2-C3-C4 -22°; O2-C3-C4-S5 -70°; C3-C4-S5-C6 -64°; C3-N8-C9-C10 91°; N8-C9-C10-C11 -98° | 6.2
4: C1-O2-C3-C4 -4°; O2-C3-C4-S5 -82°; C3-C4-S5-C6 -79°; C3-N8-C9-C10 176°; N8-C9-C10-C11 -169° | 9.6
5: C1-O2-C3-C4 -7°; O2-C3-C4-S5 -80°; C3-C4-S5-C6 -78°; C3-N8-C9-C10 -82°; N8-C9-C10-C11 -64° | 10.6

CO/C(CS)=N/CC(N)=O

1: C1-O2-C3-C4 -177°; O2-C3-C4-S5 89°; C3-C4-S5-H16 -61°; C3-N6-C7-C8 178°; N6-C7-C8-N9 -1° | 0.0
2: C1-O2-C3-C4 177°; O2-C3-C4-S5 -100°; C3-C4-S5-H16 -75°; C3-N6-C7-C8 -104°; N6-C7-C8-N9 -33° | 2.3
3: C1-O2-C3-C4 175°; O2-C3-C4-S5 -85°; C3-C4-S5-H16 -72°; C3-N6-C7-C8 -176°; N6-C7-C8-N9 -2° | 2.9
4: C1-O2-C3-C4 -176°; O2-C3-C4-S5 87°; C3-C4-S5-H16 -60°; C3-N6-C7-C8 -92°; N6-C7-C8-N9 -13° | 6.4

CO/C(CS)=N\CCC(=O)O

1: C1-O2-C3-C4 8°; O2-C3-C4-S5 76°; C3-C4-S5-H17 59°; C3-N6-C7-C8 170°; N6-C7-C8-C9 60°; hydrogen bond O11-H···N6 1.80 Å | 0.0
2: C1-O2-C3-C4 -14°; O2-C3-C4-S5 -74°; C3-C4-S5-H17 -47°; C3-N6-C7-C8 80°; N6-C7-C8-C9 50° | 1.3
3: C1-O2-C3-C4 7°; O2-C3-C4-S5 79°; C3-C4-S5-H17 50°; C3-N6-C7-C8 -164°; N6-C7-C8-C9 65° | 2.5
4: C1-O2-C3-C4 -5°; O2-C3-C4-S5 -79°; C3-C4-S5-H17 -43°; C3-N6-C7-C8 146°; N6-C7-C8-C9 -64° | 2.5